Calculated acidities of CC1(O)OCCO1 (gas phase, 298.15 K, machine-learned potential, ±1.8 kJ/mol)

{"ion_formed": "CC1([O-])OCCO1", "atom": "O", "deprotonation_enthalpy_kj_per_mol": 1498}